Weakest bonds (computed, isolated molecules, 298.15 K, ±0.02 eV)

molecule: weakest bond; bond dissociation enthalpy (eV)
COOC1CC(C(N)=O)CO1: O-O; 1.689